# Conformers (calculated, isolated molecules, atoms numbered as in the SMILES, hydrogens last, ±0.4 kJ/mol)

## C=C[C@@H](OC(=O)Cc1ccco1)C(F)F

conformer: shape | energy above the lowest (kJ/mol)
- 1: C1-C2-C3-O4 -3°; C2-C3-O4-C5 -96°; C3-O4-C5-O6 -5°; O4-C5-C7-C8 -65°; C5-C7-C8-C9 111° | 0.00
- 2: C1-C2-C3-O4 -2°; C2-C3-O4-C5 -157°; C3-O4-C5-O6 -2°; O4-C5-C7-C8 29°; C5-C7-C8-C9 -113° | 4.14
- 3: C1-C2-C3-O4 127°; C2-C3-O4-C5 -158°; C3-O4-C5-O6 -3°; O4-C5-C7-C8 156°; C5-C7-C8-C9 110° | 4.51
- 4: C1-C2-C3-O4 126°; C2-C3-O4-C5 -157°; C3-O4-C5-O6 -3°; O4-C5-C7-C8 -46°; C5-C7-C8-C9 119° | 4.61
- 5: C1-C2-C3-O4 1°; C2-C3-O4-C5 -156°; C3-O4-C5-O6 -2°; O4-C5-C7-C8 41°; C5-C7-C8-C9 92° | 5.41

## COC(=O)CC(=O)O/N=C\P(C)C

- 1: C1-O2-C3-O4 0°; O2-C3-C5-C6 170°; C3-C5-C6-O7 113°; C5-C6-O8-N9 -2°; C6-O8-N9-C10 164° | 0.00
- 2: C1-O2-C3-O4 -2°; O2-C3-C5-C6 -25°; C3-C5-C6-O7 119°; C5-C6-O8-N9 1°; C6-O8-N9-C10 176° | 1.49
- 3: C1-O2-C3-O4 0°; O2-C3-C5-C6 -160°; C3-C5-C6-O7 -117°; C5-C6-O8-N9 1°; C6-O8-N9-C10 -175° | 2.57
- 4: C1-O2-C3-O4 4°; O2-C3-C5-C6 97°; C3-C5-C6-O7 149°; C5-C6-O8-N9 -180°; C6-O8-N9-C10 -177° | 4.12
- 5: C1-O2-C3-O4 -5°; O2-C3-C5-C6 -83°; C3-C5-C6-O7 0°; C5-C6-O8-N9 -1°; C6-O8-N9-C10 178° | 4.18